Relaxed molecules, computed positions (Å). Atoms in the order of the SMILES, hydrogens last

atom x y z
O1 0.226 -0.506 1.260
C2 0.203 0.022 0.149
C3 1.460 0.398 -0.585
B4 2.594 0.965 0.372
O5 2.635 0.666 1.689
O6 3.560 1.743 -0.191
N7 -0.967 0.303 -0.468
C8 -2.232 -0.119 0.092
C9 -2.569 -1.542 -0.276
F10 -2.695 -1.632 -1.658
H11 1.263 1.071 -1.419
H12 1.857 -0.527 -1.015
H13 1.863 0.119 1.913
H14 4.220 1.999 0.458
H15 -0.940 0.597 -1.427
H16 -3.012 0.550 -0.269
H17 -2.170 -0.035 1.175
H18 -1.776 -2.221 0.033
H19 -3.516 -1.847 0.166

Bonds of each atom but hydrogen, with their lengths:
O1: C2 1.230
C2: O1 1.230, C3 1.503, N7 1.352
C3: C2 1.503, B4 1.588, H11 1.090, H12 1.095
B4: C3 1.588, O5 1.351, O6 1.362
O5: B4 1.351, H13 0.972
O6: B4 1.362, H14 0.960
N7: C2 1.352, C8 1.446, H15 1.003
C8: N7 1.446, C9 1.508, H16 1.089, H17 1.088
C9: C8 1.508, F10 1.391, H18 1.089, H19 1.089
F10: C9 1.391

Double bond: O1=C2

SMILES: O=C(CB(O)O)NCCF

atom x y z
C1 0.105 -3.514 2.310
C2 -0.380 -2.279 2.186
C3 -0.039 -1.349 1.064
C4 -1.239 -1.154 0.152
N5 -1.614 -2.357 -0.601
C6 -1.370 -1.829 -1.837
O7 -1.405 -2.287 -2.950
C8 -1.030 -0.457 -1.229
C9 0.320 0.123 -1.611
C10 0.623 1.429 -0.921
C11 -0.183 2.548 -1.140
C12 0.086 3.754 -0.504
C13 1.168 3.860 0.364
C14 1.981 2.756 0.584
C15 1.707 1.550 -0.055
H16 -0.190 -4.156 3.128
H17 0.820 -3.910 1.599
H18 -1.094 -1.915 2.918
H19 0.795 -1.755 0.491
H20 0.261 -0.375 1.457
H21 -2.076 -0.740 0.718
H22 -1.835 -3.292 -0.301
H23 -1.824 0.261 -1.435
H24 1.114 -0.596 -1.404
H25 0.311 0.268 -2.694
H26 -1.021 2.479 -1.822
H27 -0.545 4.611 -0.690
H28 1.378 4.799 0.858
H29 2.829 2.830 1.251
H30 2.347 0.694 0.118

Bonds of each atom but hydrogen, with their lengths:
C1: C2 1.333, H16 1.081, H17 1.083
C2: C1 1.333, C3 1.497, H18 1.085
C3: C2 1.497, C4 1.520, H19 1.090, H20 1.092
C4: C3 1.520, N5 1.468, C8 1.561, H21 1.092
N5: C4 1.468, C6 1.366, H22 1.007
C6: N5 1.366, O7 1.204, C8 1.539
O7: C6 1.204
C8: C4 1.561, C6 1.539, C9 1.518, H23 1.090
C9: C8 1.518, C10 1.508, H24 1.091, H25 1.093
C10: C9 1.508, C11 1.396, C15 1.393
C11: C10 1.396, C12 1.390, H26 1.083
C12: C11 1.390, C13 1.391, H27 1.080
C13: C12 1.391, C14 1.389, H28 1.082
C14: C13 1.389, C15 1.392, H29 1.081
C15: C10 1.393, C14 1.392, H30 1.083

Double bonds: C1=C2, C6=O7
Aromatic bonds: C10:C11, C10:C15, C11:C12, C12:C13, C13:C14, C14:C15

SMILES: C=CC[C@@H]1NC(=O)[C@@H]1Cc1ccccc1

atom x y z
C1 1.993 1.745 1.402
C2 2.121 0.993 0.107
O3 2.894 0.070 -0.033
C4 1.215 1.438 -1.022
C5 1.109 0.396 -2.112
N6 0.175 0.735 -3.191
C7 -0.635 -0.353 -3.024
O8 -1.616 -0.738 -3.602
C9 0.201 -0.851 -1.829
C10 -0.481 -0.935 -0.499
C11 -1.749 -0.385 -0.300
C12 -2.350 -0.421 0.952
C13 -1.662 -1.012 2.000
N14 -2.286 -1.044 3.329
O15 -1.648 -1.547 4.241
O16 -3.404 -0.563 3.441
C17 -0.409 -1.581 1.835
C18 0.173 -1.542 0.577
H19 1.962 2.821 1.226
H20 2.813 1.491 2.067
H21 1.047 1.465 1.870
H22 1.630 2.365 -1.429
H23 0.229 1.691 -0.626
H24 2.098 0.112 -2.467
H25 0.237 1.392 -3.951
H26 0.716 -1.781 -2.061
H27 -2.281 0.055 -1.132
H28 -3.330 -0.005 1.124
H29 0.086 -2.040 2.676
H30 1.155 -1.971 0.429

Bonds of each atom but hydrogen, with their lengths:
C1: C2 1.503, H19 1.091, H20 1.086, H21 1.092
C2: C1 1.503, O3 1.212, C4 1.514
O3: C2 1.212
C4: C2 1.514, C5 1.512, H22 1.094, H23 1.092
C5: C4 1.512, N6 1.467, C9 1.568, H24 1.088
N6: C5 1.467, C7 1.367, H25 1.007
C7: N6 1.367, O8 1.202, C9 1.541
O8: C7 1.202
C9: C5 1.568, C7 1.541, C10 1.497, H26 1.088
C10: C9 1.497, C11 1.396, C18 1.398
C11: C10 1.396, C12 1.389, H27 1.081
C12: C11 1.389, C13 1.386, H28 1.078
C13: C12 1.386, N14 1.469, C17 1.386
N14: C13 1.469, O15 1.221, O16 1.222
O15: N14 1.221
O16: N14 1.222
C17: C13 1.386, C18 1.387, H29 1.078
C18: C10 1.398, C17 1.387, H30 1.082

Double bonds: C2=O3, C7=O8, N14=O15
Aromatic bonds: C10:C11, C10:C18, C11:C12, C12:C13, C13:C17, C17:C18

SMILES: CC(=O)C[C@@H]1NC(=O)[C@@H]1c1ccc([N+](=O)[O-])cc1

atom x y z
O1 2.736 -1.905 0.842
C2 2.561 -0.644 1.477
C3 1.101 -0.267 1.369
C4 0.657 -0.102 -0.066
O5 -0.703 0.283 -0.073
C6 -1.211 0.467 -1.389
B7 -2.739 0.843 -1.268
O8 -3.334 0.897 -0.049
O9 -3.451 1.107 -2.395
H10 3.655 -2.163 0.924
H11 3.181 0.116 0.992
H12 2.850 -0.700 2.528
H13 0.935 0.670 1.903
H14 0.494 -1.036 1.848
H15 0.783 -1.038 -0.618
H16 1.260 0.666 -0.567
H17 -1.081 -0.450 -1.979
H18 -0.648 1.252 -1.908
H19 -2.683 0.686 0.629
H20 -4.367 1.317 -2.198

Bonds of each atom but hydrogen, with their lengths:
O1: C2 1.423, H10 0.958
C2: O1 1.423, C3 1.512, H11 1.094, H12 1.091
C3: C2 1.512, C4 1.511, H13 1.091, H14 1.091
C4: C3 1.511, O5 1.413, H15 1.094, H16 1.097
O5: C4 1.413, C6 1.423
C6: O5 1.423, B7 1.578, H17 1.098, H18 1.097
B7: C6 1.578, O8 1.358, O9 1.359
O8: B7 1.358, H19 0.963
O9: B7 1.359, H20 0.960

SMILES: OCCCOCB(O)O

atom x y z
C1 -1.938 1.556 -0.745
C2 -1.889 0.379 -0.125
O3 -0.862 -0.516 -0.110
C4 0.255 -0.228 -0.951
C5 1.191 0.772 -0.340
C6 1.351 0.968 0.974
Si7 0.481 0.106 2.385
C8 0.950 -1.563 -1.166
O9 0.118 -2.487 -1.831
H10 -1.119 1.965 -1.314
H11 -2.840 2.138 -0.659
H12 -2.712 0.007 0.469
H13 -0.118 0.128 -1.916
H14 1.791 1.332 -1.051
H15 2.091 1.714 1.255
H16 -0.911 0.566 2.548
H17 1.224 0.465 3.612
H18 0.509 -1.361 2.250
H19 1.278 -1.942 -0.194
H20 1.828 -1.416 -1.792
H21 -0.676 -2.581 -1.298

Bonds of each atom but hydrogen, with their lengths:
C1: C2 1.331, H10 1.078, H11 1.077
C2: C1 1.331, O3 1.362, H12 1.081
O3: C2 1.362, C4 1.428
C4: O3 1.428, C5 1.500, C8 1.520, H13 1.094
C5: C4 1.500, C6 1.338, H14 1.086
C6: C5 1.338, Si7 1.868, H15 1.088
Si7: C6 1.868, H16 1.475, H17 1.479, H18 1.473
C8: C4 1.520, O9 1.410, H19 1.094, H20 1.088
O9: C8 1.410, H21 0.961

Double bonds: C1=C2, C5=C6

C4 [C@@H]: H13, C5, C8 clockwise seen from O3
C5=C6 Z: C4 and Si7 on the same side

SMILES: C=CO[C@@H](/C=C\[SiH3])CO

atom x y z
O1 -1.100 -0.725 2.953
N2 -0.779 -1.156 1.658
C3 0.177 -0.475 1.152
C4 0.597 -0.785 -0.251
C5 0.321 0.366 -1.190
C6 -1.083 0.572 -1.672
C7 -0.027 0.066 -2.618
C8 0.857 0.637 1.911
F9 0.210 1.810 1.693
F10 2.125 0.786 1.445
H11 -1.799 -1.334 3.201
H12 1.659 -1.033 -0.266
H13 0.038 -1.665 -0.569
H14 0.905 1.258 -1.012
H15 -1.436 1.585 -1.797
H16 -1.827 -0.132 -1.329
H17 0.335 0.739 -3.380
H18 -0.072 -0.972 -2.911
H19 0.900 0.459 2.981

Bonds of each atom but hydrogen, with their lengths:
O1: N2 1.402, H11 0.960
N2: O1 1.402, C3 1.278
C3: N2 1.278, C4 1.497, C8 1.508
C4: C3 1.497, C5 1.511, H12 1.091, H13 1.090
C5: C4 1.511, C6 1.499, C7 1.500, H14 1.081
C6: C5 1.499, C7 1.505, H15 1.080, H16 1.080
C7: C5 1.500, C6 1.505, H17 1.079, H18 1.079
C8: C3 1.508, F9 1.357, F10 1.359, H19 1.086
F9: C8 1.357
F10: C8 1.359

Double bond: N2=C3

N2=C3 Z: O1 and C8 on the same side

SMILES: O/N=C(/CC1CC1)C(F)F

atom x y z
C1 1.169 0.046 -1.426
N2 -0.115 -0.360 -0.883
C3 -1.157 -0.196 -1.883
C4 -0.449 0.387 0.316
C5 0.422 0.047 1.516
N6 -0.020 0.826 2.649
S7 0.371 -1.759 1.860
H8 1.376 -0.529 -2.327
H9 1.194 1.116 -1.680
H10 1.964 -0.157 -0.712
H11 -1.283 0.853 -2.189
H12 -2.105 -0.556 -1.486
H13 -0.907 -0.782 -2.766
H14 -1.484 0.161 0.580
H15 -0.373 1.474 0.155
H16 1.457 0.321 1.321
H17 -0.933 0.510 2.954
H18 0.611 0.713 3.431
H19 0.260 -2.114 0.571

Bonds of each atom but hydrogen, with their lengths:
C1: N2 1.452, H8 1.089, H9 1.100, H10 1.088
N2: C1 1.452, C3 1.453, C4 1.452
C3: N2 1.453, H11 1.100, H12 1.089, H13 1.089
C4: N2 1.452, C5 1.521, H14 1.092, H15 1.101
C5: C4 1.521, N6 1.444, S7 1.839, H16 1.088
N6: C5 1.444, H17 1.013, H18 1.011
S7: C5 1.839, H19 1.342

C5 [C@@H]: H16, N6, S7 clockwise seen from C4

SMILES: CN(C)C[C@@H](N)S

atom x y z
C1 0.222 0.235 -3.951
O2 0.471 1.010 -2.770
C3 0.751 0.286 -1.679
O4 0.822 -0.916 -1.670
C5 0.920 1.183 -0.462
C6 -0.450 1.584 0.015
C7 -0.946 1.226 1.198
C8 -0.181 0.395 2.176
S9 -1.030 -1.173 2.476
C10 -1.061 -1.972 0.904
O11 -0.199 -1.938 3.360
O12 -2.378 -0.857 2.855
C13 1.238 0.147 1.784
C14 1.726 0.491 0.594
H15 1.093 -0.367 -4.195
H16 -0.633 -0.417 -3.797
H17 0.020 0.957 -4.734
H18 1.443 2.077 -0.811
H19 -1.041 2.188 -0.660
H20 -1.942 1.530 1.491
H21 -0.237 0.833 3.178
H22 -0.053 -2.033 0.501
H23 -1.715 -1.419 0.236
H24 -1.461 -2.964 1.102
H25 1.860 -0.358 2.510
H26 2.757 0.267 0.353

Bonds of each atom but hydrogen, with their lengths:
C1: O2 1.434, H15 1.087, H16 1.086, H17 1.084
O2: C1 1.434, C3 1.339
C3: O2 1.339, O4 1.204, C5 1.521
O4: C3 1.204
C5: C3 1.521, C6 1.505, C14 1.498, H18 1.093
C6: C5 1.505, C7 1.332, H19 1.082
C7: C6 1.332, C8 1.494, H20 1.082
C8: C7 1.494, S9 1.808, C13 1.493, H21 1.095
S9: C8 1.808, C10 1.764, O11 1.434, O12 1.435
C10: S9 1.764, H22 1.087, H23 1.086, H24 1.088
O11: S9 1.434
O12: S9 1.435
C13: C8 1.493, C14 1.331, H25 1.081
C14: C5 1.498, C13 1.331, H26 1.082

Double bonds: C3=O4, C6=C7, S9=O11, S9=O12, C13=C14

C8 [C@@H]: H21, S9, C13 clockwise seen from C7

SMILES: COC(=O)[C@H]1C=C[C@@H](S(C)(=O)=O)C=C1